Vibrations (calculated, isolated molecules, harmonic)

C[C@H]1O[C@](C)([C@@](C)(CCNN)CC(F)(F)F)CS1, C11H21F3N2OS

Harmonic vibrations (cm^-1): 37, 49, 63, 68, 77, 98, 114, 122, 164, 181, 203, 222, 232, 240, 264, 268, 273, 301, 304, 320, 328, 374, 386, 401, 406, 460, 480, 502, 513, 530, 546, 565, 632, 684, 704, 752, 793, 800, 828, 835, 863, 888, 896, 914, 946, 953, 978, 986, 1036, 1044, 1062, 1072, 1104, 1113, 1119, 1129, 1151, 1160, 1164, 1191, 1202, 1217, 1235, 1260, 1274, 1288, 1300, 1306, 1334, 1339, 1349, 1365, 1379, 1406, 1412, 1417, 1422, 1427, 1470, 1483, 1488, 1491, 1498, 1500, 1508, 1511, 1518, 1522, 1526, 1682, 3001, 3005, 3037, 3049, 3050, 3051, 3070, 3071, 3078, 3098, 3121, 3126, 3128, 3131, 3138, 3143, 3144, 3151, 3424, 3514, 3560
Zero-point energy: 206.0 kcal/mol
Entropy at 298.15 K (vibrations below 60 cm^-1 counted as 60): 600.7 J/(mol K)
Rotational constants (GHz): 0.419, 0.275, 0.190

C[C@H]1O[C@@](C)([C@](C)(CCNN)CC(F)(F)F)CS1, C11H21F3N2OS

Harmonic vibrations (cm^-1): 37, 50, 51, 81, 89, 120, 139, 154, 171, 198, 217, 237, 239, 243, 262, 275, 299, 308, 311, 317, 346, 366, 388, 399, 420, 447, 502, 512, 525, 545, 549, 565, 640, 671, 703, 737, 792, 797, 818, 862, 890, 898, 920, 926, 951, 960, 971, 981, 1032, 1047, 1057, 1070, 1102, 1110, 1134, 1143, 1154, 1161, 1168, 1174, 1219, 1226, 1231, 1263, 1269, 1292, 1298, 1314, 1333, 1348, 1364, 1388, 1399, 1404, 1409, 1414, 1419, 1432, 1476, 1482, 1490, 1496, 1500, 1504, 1506, 1516, 1525, 1531, 1548, 1686, 2941, 3030, 3033, 3046, 3047, 3052, 3066, 3079, 3082, 3106, 3120, 3124, 3127, 3129, 3140, 3141, 3150, 3155, 3415, 3512, 3550
Zero-point energy: 206.7 kcal/mol
Entropy at 298.15 K (vibrations below 60 cm^-1 counted as 60): 587.7 J/(mol K)
Rotational constants (GHz): 0.506, 0.263, 0.217

C[C@H]1O[C@](C)(C(F)(F)F)C[C@H]1CO, C8H13F3O2

Harmonic vibrations (cm^-1): 64, 91, 116, 151, 175, 219, 230, 245, 248, 293, 328, 346, 352, 356, 436, 463, 473, 525, 533, 588, 611, 699, 761, 776, 802, 871, 894, 944, 949, 987, 1008, 1048, 1070, 1113, 1124, 1146, 1159, 1184, 1199, 1213, 1221, 1232, 1271, 1289, 1323, 1356, 1375, 1384, 1395, 1408, 1419, 1433, 1449, 1494, 1500, 1507, 1510, 1515, 1529, 3017, 3044, 3048, 3062, 3066, 3083, 3089, 3126, 3134, 3136, 3145, 3159, 3792
Zero-point energy: 133.4 kcal/mol
Entropy at 298.15 K (vibrations below 60 cm^-1 counted as 60): 457.9 J/(mol K)
Rotational constants (GHz): 1.378, 0.595, 0.540

C[C@H]1O[C@](C)(C(F)(F)F)C[C@@H]1CO, C8H13F3O2

Harmonic vibrations (cm^-1): 35, 71, 85, 117, 190, 208, 224, 234, 248, 262, 296, 309, 315, 348, 357, 392, 475, 511, 533, 587, 606, 616, 710, 799, 808, 872, 920, 943, 985, 994, 1054, 1071, 1086, 1108, 1140, 1151, 1162, 1192, 1203, 1211, 1233, 1255, 1268, 1281, 1310, 1340, 1342, 1377, 1389, 1412, 1416, 1434, 1465, 1494, 1497, 1504, 1505, 1509, 1526, 2994, 2996, 3034, 3050, 3053, 3054, 3064, 3123, 3129, 3136, 3150, 3151, 3857
Zero-point energy: 132.6 kcal/mol
Entropy at 298.15 K (vibrations below 60 cm^-1 counted as 60): 472.4 J/(mol K)
Rotational constants (GHz): 1.432, 0.499, 0.470

C[C@H]1O[C@@](C)(C(F)(F)F)C[C@H]1CO, C8H13F3O2

Harmonic vibrations (cm^-1): 64, 68, 86, 117, 199, 212, 230, 246, 259, 275, 290, 300, 314, 348, 388, 432, 474, 506, 530, 589, 592, 649, 719, 786, 799, 875, 924, 945, 973, 1001, 1024, 1066, 1072, 1104, 1128, 1148, 1158, 1184, 1194, 1208, 1227, 1251, 1262, 1286, 1311, 1334, 1358, 1388, 1394, 1397, 1416, 1421, 1466, 1493, 1499, 1501, 1507, 1512, 1532, 3011, 3042, 3048, 3054, 3059, 3068, 3092, 3126, 3131, 3134, 3137, 3150, 3858
Zero-point energy: 132.9 kcal/mol
Entropy at 298.15 K (vibrations below 60 cm^-1 counted as 60): 469.5 J/(mol K)
Rotational constants (GHz): 1.538, 0.502, 0.476

C[C@H]1O[C@H](N)[C@]2(C)CCNC[C@@H]12, C9H18N2O

Harmonic vibrations (cm^-1): 110, 139, 165, 204, 219, 255, 269, 284, 304, 319, 357, 397, 420, 443, 459, 492, 541, 561, 647, 725, 740, 796, 824, 847, 879, 892, 937, 947, 978, 991, 997, 1023, 1038, 1079, 1093, 1111, 1149, 1156, 1168, 1191, 1199, 1218, 1232, 1240, 1291, 1310, 1315, 1328, 1363, 1363, 1377, 1392, 1401, 1415, 1422, 1435, 1451, 1485, 1489, 1494, 1501, 1506, 1517, 1525, 1531, 1666, 2967, 2979, 3007, 3025, 3043, 3044, 3048, 3068, 3081, 3084, 3105, 3116, 3117, 3140, 3149, 3511, 3543, 3597
Zero-point energy: 171.9 kcal/mol
Entropy at 298.15 K (vibrations below 60 cm^-1 counted as 60): 424.8 J/(mol K)
Rotational constants (GHz): 1.293, 0.926, 0.708